## Interaction energies (calculated, gas phase, molecules kept rigid in the shapes that they have in contact, zero with the same shapes far apart, from a machine-learned potential, ±0.4 kJ/mol)

### methoxide (C[O-]) and chlorobenzene (Clc1ccccc1), O···H

distance (Å): interaction energy (kJ/mol)
1.31: -41
1.51: -71
1.71: -77
1.91: -74
2.11: -67
2.41: -54
2.71: -44
3.21: -31
3.71: -22
4.71: -13
5.71: -8
7.71: -4

### Cc1ccn[nH]1 and acetaldehyde (CC=O), H···O

1.53: -13
1.73: -33
1.93: -37
2.13: -35
2.33: -30
2.63: -23
2.93: -17
3.43: -11
3.93: -7
4.93: -3
5.93: -2
7.93: -1

### sulfur dioxide (O=S=O) and cyclopentadiene (C1=CCC=C1), S···C

2.85: -9
3.05: -17
3.25: -19
3.45: -18
3.65: -16
3.95: -12
4.25: -9
4.75: -5
5.25: -3
6.25: -2
7.25: -1
9.25: 0

### C/C=C/P(C)C and ethane (CC), C···C

3.14: -6
3.34: -9
3.54: -10
3.74: -10
3.94: -9
4.24: -7
4.54: -5
5.04: -3
5.54: -2
6.54: -1
7.54: 0
9.54: 0

### N#CC(=O)C=O and chloroform (ClC(Cl)Cl), C···Cl

2.89: -9
3.09: -18
3.29: -20
3.49: -19
3.69: -16
3.99: -13
4.29: -9
4.79: -5
5.29: -3
6.29: -1
7.29: -1
9.29: 0

### NCNC(=O)O and hydrogen cyanide (C#N), O···C

2.57: -16
2.77: -29
2.97: -33
3.17: -31
3.37: -27
3.67: -22
3.97: -16
4.47: -10
4.97: -6
5.97: -2
6.97: -1
8.97: 0